Bond strengths (calculated, isolated molecules, 298.15 K, ±0.6 kcal/mol)

**CC(C)(C)c1c[nH]c2cc([N+](=O)[O-])ccc12**

{"bond": "C-N", "radicals_formed": "CC(C)(C)c1c[nH]c2c[c]ccc12 + O=[N+][O-]", "bond_dissociation_enthalpy_kcal_per_mol": 75.7}
{"bond": "C-C", "radicals_formed": "methyl radical, [CH3] + C[C](C)c1c[nH]c2cc([N+](=O)[O-])ccc12", "bond_dissociation_enthalpy_kcal_per_mol": 77.4}
{"bond": "N-H", "radicals_formed": "CC(C)(C)C1=C[N]c2cc([N+](=O)[O-])ccc21 + hydrogen atom, [H]", "bond_dissociation_enthalpy_kcal_per_mol": 92.5}
{"bond": "C-H", "radicals_formed": "[CH2]C(C)(C)c1c[nH]c2cc([N+](=O)[O-])ccc12 + hydrogen atom, [H]", "bond_dissociation_enthalpy_kcal_per_mol": 102.0}
{"bond": "C-C", "radicals_formed": "tert-butyl radical, C[C](C)C + O=[N+]([O-])c1ccc2[c]c[nH]c2c1", "bond_dissociation_enthalpy_kcal_per_mol": 107.3}
{"bond": "C-H", "radicals_formed": "CC(C)(C)c1c[nH]c2cc([N+](=O)[O-])c[c]c12 + hydrogen atom, [H]", "bond_dissociation_enthalpy_kcal_per_mol": 112.5}
{"bond": "C-H", "radicals_formed": "CC(C)(C)c1c[nH]c2cc([N+](=O)[O-])[c]cc12 + hydrogen atom, [H]", "bond_dissociation_enthalpy_kcal_per_mol": 115.6}
{"bond": "C-H", "radicals_formed": "CC(C)(C)c1c[nH]c2[c]c([N+](=O)[O-])ccc12 + hydrogen atom, [H]", "bond_dissociation_enthalpy_kcal_per_mol": 116.1}
{"bond": "C-H", "radicals_formed": "CC(C)(C)c1[c][nH]c2cc([N+](=O)[O-])ccc12 + hydrogen atom, [H]", "bond_dissociation_enthalpy_kcal_per_mol": 118.9}

**OCCSc1ncns1**

{"bond": "C-S", "radicals_formed": "[CH2]CO + [S]c1ncns1", "bond_dissociation_enthalpy_kcal_per_mol": 73.9}
{"bond": "C-C", "radicals_formed": "[CH2]O + [CH2]Sc1ncns1", "bond_dissociation_enthalpy_kcal_per_mol": 82.6}
{"bond": "C-H", "radicals_formed": "O[CH]CSc1ncns1 + hydrogen atom, [H]", "bond_dissociation_enthalpy_kcal_per_mol": 89.6}
{"bond": "C-S", "radicals_formed": "OCC[S] + [c]1ncns1", "bond_dissociation_enthalpy_kcal_per_mol": 89.7}
{"bond": "C-O", "radicals_formed": "hydroxyl radical, [OH] + [CH2]CSc1ncns1", "bond_dissociation_enthalpy_kcal_per_mol": 94.2}
{"bond": "C-H", "radicals_formed": "OC[CH]Sc1ncns1 + hydrogen atom, [H]", "bond_dissociation_enthalpy_kcal_per_mol": 96.8}
{"bond": "O-H", "radicals_formed": "[O]CCSc1ncns1 + hydrogen atom, [H]", "bond_dissociation_enthalpy_kcal_per_mol": 106.1}
{"bond": "C-H", "radicals_formed": "OCCSc1n[c]ns1 + hydrogen atom, [H]", "bond_dissociation_enthalpy_kcal_per_mol": 113.7}